Reaction enthalpies from bond strengths, computed (gas phase, 298.15 K, bond dissociation enthalpies in kcal/mol, machine-learned potential, ±0.5 kcal/mol)

Fc1cc(F)c(S)cn1 + chloromethane, CCl -> methane, C + Fc1ncc(S)c(F)c1Cl; broken H-C in Fc1cc(F)c(S)cn1 117.4, C-Cl in chloromethane, CCl 83.6; formed H-C in methane, C 104.7, C-Cl in Fc1ncc(S)c(F)c1Cl 95.6; ΔH 201.0 - 200.3 = 0.7 kcal/mol